**Computed conformers of Cl[C@H]1NC[C@@H](CCCc2cncs2)C[C@@H]1Br (gas phase, atoms numbered as in the SMILES, hydrogens last, ±0.004 eV)**

conformer: shape, relative energy (eV)
- 1: C4-C5-C6-C7 -168°; C5-C6-C7-C8 -174°; C6-C7-C8-C9 63°; C7-C8-C9-C10 -120°; Cl1 on C2 axial; C6 on C5 equatorial; Br16 on C15 axial, 0.000
- 2: C4-C5-C6-C7 -62°; C5-C6-C7-C8 -174°; C6-C7-C8-C9 62°; C7-C8-C9-C10 -117°; Cl1 on C2 axial; C6 on C5 equatorial; Br16 on C15 axial, 0.001
- 3: C4-C5-C6-C7 180°; C5-C6-C7-C8 57°; C6-C7-C8-C9 179°; C7-C8-C9-C10 112°; Cl1 on C2 axial; C6 on C5 equatorial; Br16 on C15 axial, 0.010
- 4: C4-C5-C6-C7 -66°; C5-C6-C7-C8 -178°; C6-C7-C8-C9 64°; C7-C8-C9-C10 82°; Cl1 on C2 axial; C6 on C5 equatorial; Br16 on C15 axial, 0.041
- 5: C4-C5-C6-C7 64°; C5-C6-C7-C8 -178°; C6-C7-C8-C9 177°; C7-C8-C9-C10 -112°; Cl1 on C2 axial; C6 on C5 equatorial; Br16 on C15 axial, 0.062